Calculated positions (Å), molecules relaxed and distorted. Atoms in the order of the SMILES, hydrogens last

**C1=C(c2ccncc2)[C@H]2CC[C@@H]1C2**

1.588 eV higher:
atom x y z
C1 0.909 1.240 -0.282
C2 -0.128 0.451 0.050
C3 -1.137 -0.058 -0.996
C4 -1.539 0.657 -2.103
C5 -2.443 0.149 -2.936
N6 -3.007 -0.949 -2.731
C7 -2.650 -1.689 -1.670
C8 -1.730 -1.273 -0.787
C9 0.126 -0.177 1.402
C10 1.372 -1.027 1.391
C11 2.588 -0.024 1.059
C12 1.823 1.319 1.000
C13 0.807 1.126 2.156
H14 1.135 1.801 -1.155
H15 -1.075 1.637 -2.262
H16 -2.728 0.774 -3.808
H17 -3.182 -2.633 -1.544
H18 -1.492 -1.884 0.101
H19 -0.714 -0.611 1.916
H20 1.339 -1.811 0.437
H21 1.534 -1.606 2.249
H22 3.088 -0.203 0.150
H23 3.276 -0.010 1.830
H24 2.393 2.173 1.099
H25 1.161 0.865 3.060
H26 0.087 1.931 2.187

Relaxed:
atom x y z
C1 0.917 1.298 -0.214
C2 -0.080 0.423 0.019
C3 -1.090 -0.059 -0.920
C4 -1.448 0.673 -2.057
C5 -2.403 0.164 -2.922
N6 -3.026 -1.008 -2.745
C7 -2.685 -1.700 -1.656
C8 -1.744 -1.276 -0.727
C9 0.148 -0.139 1.410
C10 1.401 -1.052 1.297
C11 2.545 -0.037 1.036
C12 1.798 1.327 1.011
C13 0.751 1.088 2.108
H14 1.146 1.780 -1.153
H15 -0.999 1.637 -2.254
H16 -2.691 0.725 -3.801
H17 -3.193 -2.647 -1.519
H18 -1.519 -1.896 0.129
H19 -0.714 -0.600 1.884
H20 1.294 -1.780 0.494
H21 1.561 -1.596 2.228
H22 3.075 -0.228 0.105
H23 3.271 -0.051 1.848
H24 2.444 2.194 1.115
H25 1.194 0.852 3.078
H26 0.043 1.908 2.205

**C[C@H](O[N+](=O)[O-])c1ccc(N)cc1**

1.963 eV higher:
atom x y z
C1 -2.095 -0.023 -1.995
C2 -1.736 -0.112 -0.485
O3 -2.394 1.167 0.013
N4 -2.489 1.196 1.376
O5 -2.308 0.244 2.101
O6 -2.757 2.328 1.704
C7 -0.328 -0.192 -0.064
C8 0.536 0.838 -0.503
C9 1.892 0.765 -0.244
C10 2.469 -0.231 0.359
N11 3.781 -0.501 0.711
C12 1.550 -1.405 0.766
C13 0.158 -1.267 0.462
H14 -3.136 -0.031 -2.241
H15 -1.554 0.693 -2.465
H16 -1.672 -1.007 -2.418
H17 -2.255 -0.899 -0.052
H18 0.131 1.740 -0.997
H19 2.502 1.626 -0.445
H20 3.999 -1.062 1.433
H21 4.307 0.385 0.761
H22 1.953 -2.196 1.255
H23 -0.477 -2.067 0.791

Relaxed:
atom x y z
C1 -2.055 -0.100 -1.980
C2 -1.787 -0.107 -0.489
O3 -2.378 1.145 -0.037
N4 -2.503 1.243 1.355
O5 -2.298 0.254 2.011
O6 -2.824 2.341 1.716
C7 -0.328 -0.172 -0.143
C8 0.536 0.868 -0.483
C9 1.888 0.795 -0.188
C10 2.414 -0.333 0.449
N11 3.784 -0.436 0.689
C12 1.551 -1.377 0.789
C13 0.197 -1.286 0.503
H14 -3.123 -0.043 -2.179
H15 -1.561 0.747 -2.453
H16 -1.658 -1.015 -2.414
H17 -2.319 -0.926 -0.009
H18 0.146 1.752 -0.970
H19 2.546 1.610 -0.456
H20 4.031 -1.061 1.437
H21 4.261 0.445 0.769
H22 1.943 -2.253 1.288
H23 -0.464 -2.093 0.796

**CCCC[C@H](Br)C(F)(F)F**

Relaxed:
atom x y z
C1 1.370 -0.513 2.850
C2 0.782 0.371 1.760
C3 0.356 -0.430 0.538
C4 -0.265 0.449 -0.537
C5 -0.731 -0.333 -1.751
Br6 0.771 -1.076 -2.732
C7 -1.561 0.515 -2.697
F8 -0.906 1.594 -3.122
F9 -2.660 0.940 -2.056
F10 -1.970 -0.167 -3.765
H11 2.249 -1.045 2.485
H12 0.645 -1.256 3.180
H13 1.669 0.071 3.718
H14 1.515 1.123 1.458
H15 -0.078 0.917 2.153
H16 1.219 -0.958 0.129
H17 -0.366 -1.195 0.840
H18 0.440 1.216 -0.858
H19 -1.137 0.962 -0.124
H20 -1.345 -1.184 -1.467

4.161 eV higher:
atom x y z
C1 1.327 -0.606 2.886
C2 0.811 0.580 1.710
C3 0.291 -0.337 0.647
C4 -0.204 0.520 -0.431
C5 -0.792 -0.335 -1.811
Br6 0.741 -1.035 -2.642
C7 -1.552 0.573 -2.734
F8 -0.947 1.600 -3.136
F9 -2.718 1.009 -2.096
F10 -1.953 -0.159 -3.830
H11 2.313 -0.973 2.578
H12 0.660 -1.113 3.202
H13 1.733 0.076 3.601
H14 1.524 1.234 1.457
H15 -0.030 0.981 2.090
H16 1.238 -1.116 0.052
H17 -0.312 -1.156 0.897
H18 0.475 1.138 -0.891
H19 -1.169 0.989 -0.008
H20 -1.400 -1.110 -1.468